Electron affinities of radicals (calculated, isolated molecules, 298.15 K, machine-learned potential, ±2 kJ/mol)

| radical | anion | electron affinity (kJ/mol) |
| --- | --- | --- |
| [NH]CC(CC1CCC1)C(F)(F)F | [NH-]CC(CC1CCC1)C(F)(F)F | 116.5 |
| N#CC(N)C(=O)N[CH]C(N)=O | N#CC(N)C(=O)N[CH-]C(N)=O | 189.0 |
| CC(C)CC([O])O | CC(C)CC([O-])O | 234.7 |
| N#C[C](N)C(=O)NCC(N)=O | N#C[C-](N)C(=O)NCC(N)=O | 248.0 |
| [CH2]S(=O)(=O)c1ccc2nc(S(C)(=O)=O)[nH]c2c1 | [CH2-]S(=O)(=O)c1ccc2nc(S(C)(=O)=O)[nH]c2c1 | 256.4 |
| [C]#CC1C2CCCC12 | [C-]#CC1C2CCCC12 | 268.6 |
| N#CC([NH])C(=O)NCC(N)=O | N#CC([NH-])C(=O)NCC(N)=O | 275.5 |
| O=Cc1cccc([S])n1 | O=Cc1cccc([S-])n1 | 285.7 |
| [CH2]S(=O)(=O)c1nc2ccc(S(C)(=O)=O)cc2[nH]1 | [CH2-]S(=O)(=O)c1nc2ccc(S(C)(=O)=O)cc2[nH]1 | 302.3 |
| CS(=O)[C]1C(=O)NC(=O)C1[N+](=O)[O-] | CS(=O)[C-]1C(=O)NC(=O)C1[N+](=O)[O-] | 348.1 |
| N#CC(N)C(=O)NCC([NH])=O | N#CC(N)C(=O)NCC([NH-])=O | 354.2 |
| CSCC=CCOP([O])(=O)O | CSCC=CCOP(=O)([O-])O | 371.8 |
| N#CC(N)C(=O)[N]CC(N)=O | N#CC(N)C(=O)[N-]CC(N)=O | 385.0 |
| CS(=O)(=O)C1=Nc2ccc(S(C)(=O)=O)cc2[N]1 | CS(=O)(=O)c1ccc2nc(S(C)(=O)=O)[n-]c2c1 | 427.8 |
| CS(=O)C1C(=O)[N]C(=O)C1[N+](=O)[O-] | CS(=O)C1C(=O)[N-]C(=O)C1[N+](=O)[O-] | 497.0 |